**Reaction energies (calculated, isolated molecules, 298.15 K, machine-learned potential, ±0.5 kcal/mol)**

| reaction | type | reaction enthalpy (kcal/mol) |
| --- | --- | --- |
| C#CCCC(F)Br + ammonia (N) = C#CCCC(N)F + hydrogen bromide (Br) | exchange of bromine for amino | -4.9 |
| C#CCCC(F)Br + methane (C) = C#CCCC + FCBr | exchange of groups with methane | 8.4 |
| C#CCCC(F)CCl + methane (C) = propyne (C#CC) + CCC(F)CCl | exchange of groups with methane | 2.0 |
| C#CCCC(F)CCl + hydrogen ([H][H]) = C=CCCC(F)CCl | hydrogenation of the C#C bond to C=C | -39.7 |
| C=C(C)CCF + hydrogen bromide (Br) = CC(CBr)CCF | addition of hydrogen bromide to the C=C bond | -15.2 |
| C=C(C)CCF + hydrogen ([H][H]) = CC(C)CCF | hydrogenation of the C=C bond | -28.3 |
| C=CC(C)F + chlorine (ClCl) = C=CC(C)(F)Cl + hydrogen chloride (Cl) | chlorination of a saturated carbon | -31.8 |
| C=CC(C)F + 1,3-butadiene (C=CC=C) = CC(F)C1CC=CCC1 | Diels-Alder reaction with 1,3-butadiene | -40.8 |
| C=CC(F)CS + hydrogen chloride (Cl) = FC(CS)CCCl | addition of hydrogen chloride to the C=C bond | -16.1 |
| C=CC(F)CS + 1,3-butadiene (C=CC=C) = FC(CS)C1CC=CCC1 | Diels-Alder reaction with 1,3-butadiene | -40.8 |
| C=CCC(C)F + hydrogen bromide (Br) = CC(F)CCCBr | addition of hydrogen bromide to the C=C bond | -17.5 |
| C=CCC(C)F + hydrogen bromide (Br) = CC(F)CC(C)Br | addition of hydrogen bromide to the C=C bond | -20.2 |